Bonds broken and formed (computed, gas phase, 298.15 K, bond dissociation enthalpies in kcal/mol, from a machine-learned potential, ±0.5 kcal/mol)

C=COC(C=C)CC#N + hydrogen bromide (Br) -> C=COC(C=CBr)CC#N + hydrogen ([H][H]): ΔH 13.2 kcal/mol
  broken: C-H in C=COC(C=C)CC#N 111.3, Br-H in hydrogen bromide (Br) 87.2
  formed: C-Br in C=COC(C=CBr)CC#N 81.2, H-H in hydrogen ([H][H]) 104.1

CSCC(N)=S + methane (C) -> CSCC(C)=S + ammonia (N): ΔH 11.8 kcal/mol
  broken: C-N in CSCC(N)=S 100.8, C-H in methane (C) 104.7
  formed: C-C in CSCC(C)=S 86.5, N-H in ammonia (N) 107.2